Computed geometry (isolated molecules, Å, at the energy minimum)

CSc1cccc(C[C@H]2CO2)c1, C10H12OS:

24
C10H12OS
C 2.73 -2.28 -0.11
H 3.11 -2.38 0.90
C 0.65 2.24 -0.03
H -2.36 -1.96 -0.59
H -0.49 4.01 -0.46
C -0.62 0.21 0.20
C 0.61 0.88 0.21
H -2.59 -1.73 1.17
H 1.86 -0.32 1.48
O 1.30 -2.23 -0.21
H 1.60 2.76 -0.03
H -3.98 -2.08 0.13
C 1.87 0.09 0.47
H 2.74 0.76 0.40
S -3.39 0.17 -0.09
C -3.02 -1.57 0.18
H -0.63 -0.85 0.39
C -1.74 2.29 -0.29
H 3.22 -2.88 -0.87
H 2.04 -0.78 -1.55
C 2.05 -1.05 -0.50
C -0.52 2.95 -0.27
H -2.66 2.84 -0.49
C -1.80 0.91 -0.05

Rotational constants (GHz): 1.149, 0.561, 0.388

NC(=O)C(=O)Cc1ccccc1, C9H9NO2:

21
C9H9NO2
H 0.97 1.80 0.54
C 1.58 1.38 -1.48
H 1.62 -1.70 -2.89
N -3.22 0.49 1.28
C 1.76 0.40 -2.45
C 1.48 -0.93 -2.15
C 1.13 1.04 -0.21
C -1.91 0.60 1.54
H 0.64 0.07 2.20
C 0.86 -0.29 0.10
H 0.81 -2.30 -0.64
O -1.33 1.62 1.85
C 1.03 -1.27 -0.88
H 1.79 2.42 -1.71
H -3.81 1.29 1.37
H 2.11 0.67 -3.44
C -1.16 -0.75 1.42
H 0.71 -1.66 1.75
C 0.34 -0.68 1.47
O -1.79 -1.77 1.25
H -3.60 -0.42 1.08

Rotational constants (GHz): 1.777, 0.614, 0.536

CS[C@H]1CC[C@H](Cc2ccccc2)CNC1, C14H21NS:

37
C14H21NS
C -1.59 -1.15 -1.94
C -1.33 1.35 0.02
H -0.12 0.41 1.53
H 1.83 1.39 2.82
H 0.93 2.51 0.60
H -1.11 1.89 -0.91
H 1.27 1.63 -0.89
C -2.57 0.48 -0.20
C 4.63 0.01 0.55
H -2.51 0.74 -2.32
H -2.61 -0.32 0.54
C 4.80 0.02 1.93
C 1.15 1.51 0.19
C 3.46 0.50 -0.01
C -4.64 -1.83 -0.66
C 0.10 -0.75 -0.24
H -4.73 -1.29 0.28
H 3.33 0.50 -1.09
H -1.83 -2.07 -1.38
C -0.06 0.61 0.45
H 3.91 0.53 3.82
S -4.30 -0.71 -2.03
H 5.72 -0.36 2.37
H 5.42 -0.37 -0.09
H -1.67 -1.39 -3.00
C 2.62 1.00 2.18
C 2.43 1.00 0.79
H 1.14 -1.08 -0.13
H -0.52 -1.50 0.27
N -0.23 -0.70 -1.66
H -1.54 2.11 0.77
H 0.41 -1.28 -2.18
C -2.64 -0.09 -1.62
H -3.46 1.09 -0.05
C 3.79 0.52 2.74
H -3.89 -2.61 -0.58
H -5.60 -2.30 -0.89

Rotational constants (GHz): 1.451, 0.181, 0.175